# Computed effects of one substituent (gas phase, 298.15 K, from a machine-learned potential, ±0.02 eV)

## Bond dissociation enthalpy

substituent	molecule	product	bond dissociation enthalpy (eV)
4-aminophenyl	CC(C)CC(=O)OC(=O)Cc1ccc(N)cc1	CC(C)CC(=O)O[C]=O + [CH2]c1ccc(N)cc1	3.364
4-methylphenyl	Cc1ccc(CC(=O)OC(=O)CC(C)C)cc1	[CH2]c1ccc(C)cc1 + CC(C)CC(=O)O[C]=O	3.416
carbamoyl	CC(C)CC(=O)OC(=O)CC(N)=O	CC(C)CC(=O)O[C]=O + [CH2]C(N)=O	3.747
silyl	CC(C)CC(=O)OC(=O)C[SiH3]	CC(C)CC(=O)O[C]=O + [CH2][SiH3]	3.854
isopropyl	CC(C)CC(=O)OC(=O)CC(C)C	[CH2]C(C)C + CC(C)CC(=O)O[C]=O	3.924
H	CC(=O)OC(=O)CC(C)C	[CH3] + CC(C)CC(=O)O[C]=O	3.930

substituent	molecule	product	bond dissociation enthalpy (eV)
acetyl	CC(=O)C(Br)CCBr	CC(=O)C(Br)C[CH]Br + [H]	4.282
bromo	BrCCC(Br)Br	Br[CH]CC(Br)Br + [H]	4.290
benzyl	BrCCC(Br)Cc1ccccc1	Br[CH]CC(Br)Cc1ccccc1 + [H]	4.301
methyl	CC(Br)CCBr	CC(Br)C[CH]Br + [H]	4.305
H	BrCCCBr	Br[CH]CCBr + [H]	4.313
difluoromethyl	FC(F)C(Br)CCBr	FC(F)C(Br)C[CH]Br + [H]	4.335

## Proton affinity

substituent	molecule	product	proton affinity (eV)
nitro	CCCSC[N+](=O)[O-]	CCC[SH+]C[N+](=O)[O-]	8.150
cyano	CCCSCC#N	CCC[SH+]CC#N	8.206
trifluoromethyl	CCCSCC(F)(F)F	CCC[SH+]CC(F)(F)F	8.358
methylsulfonyl	CCCSCS(C)(=O)=O	CCC[SH+]CS(C)(=O)=O	8.546
4-cyanophenyl	CCCSCc1ccc(C#N)cc1	CCC[SH+]Cc1ccc(C#N)cc1	8.669
carboxy	CCCSCC(=O)O	CCC[SH+]CC(=O)O	8.734
methoxy	CCCSCOC	CCC[SH+]COC	8.771
methylthio	CCCSCSC	CCC[SH+]CSC	8.789
H	CCCSC	CCC[SH+]C	8.792
vinyl	C=CCSCCC	C=CC[SH+]CCC	8.846
methoxycarbonyl	CCCSCC(=O)OC	CCC[SH+]CC(=O)OC	8.880
methyl	CCCSCC	CCC[SH+]CC	8.910
amino	CCCSCN	CCC[SH+]CN	8.911
carbamoyl	CCCSCC(N)=O	CCC[SH+]CC(N)=O	8.948
ethyl	CCCSCCC	CCC[SH+]CCC	8.959
hydroxymethyl	CCCSCCO	CCC[SH+]CCO	8.986
isopropyl	CCCSCC(C)C	CCC[SH+]CC(C)C	8.990
phenyl	CCCSCc1ccccc1	CCC[SH+]Cc1ccccc1	9.000
cyclopropyl	CCCSCC1CC1	CCC[SH+]CC1CC1	9.002
tert-butyl	CCCSCC(C)(C)C	CCC[SH+]CC(C)(C)C	9.043